Computed enthalpies of isomers (isolated molecules, 298.15 K)

C13H18O (±3 kJ/mol)

isomer: ΔH relative to the lowest isomer listed (kJ/mol)
- OC[C@@H](CCc1ccccc1)C1CC1: 86.3
- CC(C)C[C@@H](CC=O)c1ccccc1: 0.0

C9H16ClF2N3S2 (±1.1 kJ/mol)

- NN[C@@]1(S[C@@H]2CC[C@H](F)C2)S[C@@](F)(Cl)C[C@@H]1N: 6.2
- NN[C@@]1(S[C@H]2CC[C@@H](F)C2)S[C@@](F)(Cl)C[C@@H]1N: 3.6
- NN[C@@]1(S[C@@H]2CC[C@@H](F)C2)S[C@](F)(Cl)C[C@@H]1N: 2.1
- NN[C@@]1(S[C@@H]2CC[C@@H](F)C2)S[C@@](F)(Cl)C[C@@H]1N: 0.0

C7H6FNOS (±2 kJ/mol)

- C#C[C@@H](O)Cc1scnc1F: 171.4
- C=C/C(=C\F)c1nscc1O: 100.0
- O=C(CF)/N=C/c1cccs1: 27.5
- O=C1N[C@@H](F)[C@@H]1c1cccs1: 0.0

C6H9BrO (±0.8 kJ/mol)

- CCC(=O)/C=C\CBr: 5.5
- CCC(=O)/C=C/CBr: 0.0